## Computed proton affinities (gas phase, 298.15 K, machine-learned potential, ±0.5 kcal/mol)

### O=C(S)CF

| ion formed | atom | proton affinity (kcal/mol) |
| --- | --- | --- |
| [OH+]=C(S)CF | O | 186.2 |
| O=C([SH2+])CF | S | 172.1 |

### NCC(=O)Nc1cccc(C(=O)O)c1

| ion formed | atom | proton affinity (kcal/mol) |
| --- | --- | --- |
| [NH3+]CC(=O)Nc1cccc(C(=O)O)c1 | N | 216.6 |
| NCC(=[OH+])Nc1cccc(C(=O)O)c1 | O | 216.2 |
| NCC(=O)Nc1cccc(C(O)=[OH+])c1 | O | 204.9 |

### O=C(CCO)OCO

| ion formed | atom | proton affinity (kcal/mol) |
| --- | --- | --- |
| OCCC(=[OH+])OCO | O | 207.0 |
| O=C(CCO)OC[OH2+] | O | 193.4 |
| O=C(CCO)[OH+]CO | O | 192.1 |

### O=[N+]([O-])CSCOc1ccccc1

| ion formed | atom | proton affinity (kcal/mol) |
| --- | --- | --- |
| O=[N+]([O-])CSC[OH+]c1ccccc1 | O | 197.3 |
| O=[N+]([O-])C[SH+]COc1ccccc1 | S | 186.9 |